Isomers, calculated (isolated molecules, 298.15 K, ±0.3 kcal/mol)

C9H15N9S2

isomer: relative enthalpy (kcal/mol)
- NC[C@H]1C[C@H](CNc2nsc3nnc(NN)nc23)SN1: 0.1
- NC[C@H]1C[C@@H](CNc2nsc3nnc(NN)nc23)SN1: 0.0

C11H9N3O4

- COC(=O)c1ccn(/C=N\[C@]23O[C@H]2O[C@@H]3C#N)c1: 0.4
- COC(=O)c1ccn(/C=N\[C@]23O[C@H]2O[C@H]3C#N)c1: 0.0